Enthalpies of isomers (calculated, gas phase, 298.15 K):

C3H5ClN4O (±0.4 kcal/mol):

isomer           relative enthalpy (kcal/mol)
ClCCOc1nnn[nH]1  0.0
OCCn1nnnc1Cl     1.6

C6H13ClSi (±0.18 kcal/mol):

isomer               relative enthalpy (kcal/mol)
C[Si](C)(C)/C=C/CCl  0.0
C[Si](C)(C)/C=C\CCl  0.7

C12H20N3O2PS (±0.8 kcal/mol):

isomer                                                   relative enthalpy (kcal/mol)
C[C@@H]1C[C@H](P(C)C)[C@@H](S(=O)(=O)c2nccnc2N)C1        0.0
C#C[C@@H](N(C[N+](=O)[O-])[C@]1(C)N[C@@H]1C(=C)SC)P(C)C  141.1

C6H10O (±0.17 kcal/mol):

isomer                  relative enthalpy (kcal/mol)
C=C(C)[C@@H]1O[C@H]1C   0.0
C=C(C)[C@@H]1O[C@@H]1C  0.4

C6H12N2 (±0.18 kcal/mol):

isomer         relative enthalpy (kcal/mol)
CC/N=C/C=C/CN  0.0
CC/N=C/C=C\CN  2.4
CC/N=C\C=C\CN  3.6
CC/N=C\C=C/CN  6.1

C6H8O4 (±0.2 kcal/mol):

isomer                          relative enthalpy (kcal/mol)
CC(=O)[C@@H]1C[C@H](O)C(=O)O1   0.0
CC(=O)[C@@H]1C[C@@H](O)C(=O)O1  0.5